# Bond dissociation enthalpies of NCC([SiH3])Cc1ccc(Cl)cc1 (calculated, isolated molecules, 298.15 K, ±2 kJ/mol)

bond: radicals formed | bond dissociation enthalpy (kJ/mol)
C-N: amino radical ([NH2]) + [CH2]C([SiH3])Cc1ccc(Cl)cc1 | 350.9
C-C: [CH2]N + [SiH3][CH]Cc1ccc(Cl)cc1 | 329.5
C-Si: NC[CH]Cc1ccc(Cl)cc1 + [SiH3] | 346.9
C-C: NC[CH][SiH3] + [CH2]c1ccc(Cl)cc1 | 302.1
C-C: [CH2]C([SiH3])CN + Clc1cc[c]cc1 | 425.5
C-Cl: NCC([SiH3])Cc1cc[c]cc1 + chlorine atom ([Cl]) | 407.1
N-H: [NH]CC([SiH3])Cc1ccc(Cl)cc1 + hydrogen atom ([H]) | 415.7
C-H: N[CH]C([SiH3])Cc1ccc(Cl)cc1 + hydrogen atom ([H]) | 381.3
C-H: NC[C]([SiH3])Cc1ccc(Cl)cc1 + hydrogen atom ([H]) | 396.2
Si-H: NCC([SiH2])Cc1ccc(Cl)cc1 + hydrogen atom ([H]) | 386.9
C-H: NCC([SiH3])[CH]c1ccc(Cl)cc1 + hydrogen atom ([H]) | 359.9
C-H: NCC([SiH3])Cc1[c]cc(Cl)cc1 + hydrogen atom ([H]) | 470.4
C-H: NCC([SiH3])Cc1c[c]c(Cl)cc1 + hydrogen atom ([H]) | 477.9